Electron affinities of radicals (calculated, isolated molecules, 298.15 K, ±0.03 eV)

radical: anion, electron affinity (eV)
[O]CC1CCCCS1: [O-]CC1CCCCS1, 2.109
CC[CH]C(=O)c1cccc(C(C)C)c1: CC[CH-]C(=O)c1cccc(C(C)C)c1, 1.958
[CH2]C(=O)Oc1cc2ccc(C=O)cc2o1: [CH2-]C(=O)Oc1cc2ccc(C=O)cc2o1, 2.833